Bonds broken and formed, calculated (isolated molecules, 298.15 K, bond dissociation enthalpies in kcal/mol, from a machine-learned potential, ±0.5 kcal/mol)

NC(CO)CO + ClCl (chlorine) → NC(Cl)CO + OCCl; broken C-C in NC(CO)CO 81.9, Cl-Cl in ClCl (chlorine) 57.8; formed C-Cl in NC(Cl)CO 84.1, C-Cl in OCCl 83.2; ΔH 139.7 - 167.3 = -27.6 kcal/mol

OCC(CO)C(F)F + N (ammonia) → NC(CO)CO + FCF; broken C-C in OCC(CO)C(F)F 94.9, N-H in N (ammonia) 107.2; formed C-N in NC(CO)CO 89.3, C-H in FCF 101.6; ΔH 202.1 - 190.9 = 11.2 kcal/mol

OCC(CO)CO + CCl (chloromethane) → C (methane) + OCC(Cl)(CO)CO; broken H-C in OCC(CO)CO 96.9, C-Cl in CCl (chloromethane) 83.6; formed H-C in C (methane) 104.7, C-Cl in OCC(Cl)(CO)CO 84.9; ΔH 180.5 - 189.6 = -9.1 kcal/mol